Enthalpies of isomers of C9H10F3NO3, computed (gas phase, 298.15 K, ±1.1 kJ/mol)

isomer	relative enthalpy (kJ/mol)
CO/C(COC(F)(F)F)=N/Cc1ccco1	0
CO/C(COC(F)(F)F)=N\Cc1ccco1	13